# Conformers (computed, gas phase, atoms numbered as in the SMILES, hydrogens last, ±0.1 kcal/mol)

## CC(C)[C@H](NC(=O)c1ccccc1)C(C)(C)C

conformer: shape | ΔE (kcal/mol)
1: C1-C2-C4-N5 38°; C2-C4-N5-C6 125°; C4-N5-C6-O7 -1°; N5-C6-C8-C9 23°; C2-C4-C14-C15 -66° | 0.00
2: C1-C2-C4-N5 -106°; C2-C4-N5-C6 84°; C4-N5-C6-O7 2°; N5-C6-C8-C9 -26°; C2-C4-C14-C15 -62° | 1.10
3: C1-C2-C4-N5 -61°; C2-C4-N5-C6 127°; C4-N5-C6-O7 0°; N5-C6-C8-C9 -155°; C2-C4-C14-C15 -78° | 2.04
4: C1-C2-C4-N5 -156°; C2-C4-N5-C6 82°; C4-N5-C6-O7 5°; N5-C6-C8-C9 157°; C2-C4-C14-C15 -163° | 3.11
5: C1-C2-C4-N5 -156°; C2-C4-N5-C6 110°; C4-N5-C6-O7 4°; N5-C6-C8-C9 -21°; C2-C4-C14-C15 -47° | 3.36

## CC(=O)/C=C(/O)CS

1: C1-C2-C4-C5 -174°; C4-C5-O6-H13 -172°; C4-C5-C7-S8 157°; C5-C7-S8-H16 -72° | 0.00
2: C1-C2-C4-C5 173°; C4-C5-O6-H13 169°; C4-C5-C7-S8 -152°; C5-C7-S8-H16 70° | 0.00
3: C1-C2-C4-C5 174°; C4-C5-O6-H13 -4°; C4-C5-C7-S8 87°; C5-C7-S8-H16 -78° | 0.72
4: C1-C2-C4-C5 -178°; C4-C5-O6-H13 3°; C4-C5-C7-S8 -102°; C5-C7-S8-H16 -64° | 1.88

## NC[C@H](CCCO)c1cccs1

1: H13-N1-C2-C3 178°; N1-C2-C3-C4 -174°; C2-C3-C4-C5 178°; C3-C4-C5-C6 -59°; C4-C5-C6-O7 -56° | 0.00
2: H13-N1-C2-C3 -57°; N1-C2-C3-C4 -178°; C2-C3-C4-C5 175°; C3-C4-C5-C6 -179°; C4-C5-C6-O7 -178° | 0.10
3: H13-N1-C2-C3 -65°; N1-C2-C3-C4 -174°; C2-C3-C4-C5 174°; C3-C4-C5-C6 180°; C4-C5-C6-O7 62° | 0.14
4: H13-N1-C2-C3 -62°; N1-C2-C3-C4 -176°; C2-C3-C4-C5 66°; C3-C4-C5-C6 177°; C4-C5-C6-O7 64° | 0.51
5: H13-N1-C2-C3 -69°; N1-C2-C3-C4 -62°; C2-C3-C4-C5 175°; C3-C4-C5-C6 -177°; C4-C5-C6-O7 64° | 0.90

## O=C1[C@H](c2ccc(F)cc2)CC[C@H]1c1ccco1

1: C2-C3-C4-C5 -121°; C12-C13-C14-C15 -126° | 0.00
2: C2-C3-C4-C5 -48°; C12-C13-C14-C15 -126° | 0.10
3: C2-C3-C4-C5 -48°; C12-C13-C14-C15 132° | 0.30
4: C2-C3-C4-C5 -57°; C12-C13-C14-C15 126° | 0.34

## O=C1[C@@H](c2ccc(F)cc2)CC[C@H]1c1ccco1

1: C2-C3-C4-C5 -117°; C12-C13-C14-C15 138° | 0.00
2: C2-C3-C4-C5 54°; C12-C13-C14-C15 -127° | 0.41
3: C2-C3-C4-C5 -69°; C12-C13-C14-C15 -130° | 0.96
4: C2-C3-C4-C5 -156°; C12-C13-C14-C15 -124° | 0.97

## CC(=O)/C=C/Cc1ccncc1

1: C1-C2-C4-C5 -1°; C4-C5-C6-C7 118°; C5-C6-C7-C8 122° | 0.00
2: C1-C2-C4-C5 179°; C4-C5-C6-C7 0°; C5-C6-C7-C8 -88° | 0.01
3: C1-C2-C4-C5 0°; C4-C5-C6-C7 -120°; C5-C6-C7-C8 50° | 0.03
4: C1-C2-C4-C5 0°; C4-C5-C6-C7 -120°; C5-C6-C7-C8 -100° | 0.07
5: C1-C2-C4-C5 -179°; C4-C5-C6-C7 -121°; C5-C6-C7-C8 35° | 0.71